## Computed electron affinities of radicals (gas phase, 298.15 K, ±0.02 eV)

radical: anion, electron affinity (eV)
[CH2]C(=O)Nc1nc(C(=O)OC)co1: [CH2-]C(=O)Nc1nc(C(=O)OC)co1, 2.230
COC(=O)c1coc([N]C(C)=O)n1: COC(=O)c1coc([N-]C(C)=O)n1, 3.153
[O]P(=O)(O)OCC(O)c1ccc(Cl)cc1: O=P([O-])(O)OCC(O)c1ccc(Cl)cc1, 4.963